Computed bond strengths (isolated molecules, 298.15 K, from a machine-learned potential, ±2 kJ/mol):

**Cc1ccc(C(F)(F)F)nn1**

bond: radicals formed | bond dissociation enthalpy (kJ/mol)
C-H: [CH2]c1ccc(C(F)(F)F)nn1 + [H] | 384
C-C: [CH3] + FC(F)(F)c1cc[c]nn1 | 431
C-C: Cc1cc[c]nn1 + F[C](F)F | 435
C-H: Cc1[c]cc(C(F)(F)F)nn1 + [H] | 466
C-H: Cc1c[c]c(C(F)(F)F)nn1 + [H] | 470
C-F: Cc1ccc([C](F)F)nn1 + [F] | 498

**Cc1ccc(C(N)=O)nn1**

C-H: [CH2]c1ccc(C(N)=O)nn1 + [H] | 383
C-C: Cc1cc[c]nn1 + N[C]=O | 425
C-C: [CH3] + NC(=O)c1cc[c]nn1 | 430
C-N: Cc1ccc([C]=O)nn1 + [NH2] | 444
C-H: Cc1[c]cc(C(N)=O)nn1 + [H] | 466
C-H: Cc1c[c]c(C(N)=O)nn1 + [H] | 478
N-H: Cc1ccc(C([NH])=O)nn1 + [H] | 488

**Cc1ccc(C)nn1**

C-H: [CH2]c1ccc(C)nn1 + [H] | 384
C-C: [CH3] + Cc1cc[c]nn1 | 425
C-H: Cc1[c]cc(C)nn1 + [H] | 462

**Cc1ccc(Cc2ccccc2)nn1**

C-H: Cc1ccc([CH]c2ccccc2)nn1 + [H] | 355
C-C: Cc1cc[c]nn1 + [CH2]c1ccccc1 | 373
C-H: [CH2]c1ccc(Cc2ccccc2)nn1 + [H] | 384
C-C: [CH2]c1ccc(C)nn1 + [c]1ccccc1 | 389
C-C: [CH3] + [c]1ccc(Cc2ccccc2)nn1 | 425
C-H: Cc1[c]cc(Cc2ccccc2)nn1 + [H] | 462
C-H: Cc1c[c]c(Cc2ccccc2)nn1 + [H] | 464
C-H: Cc1ccc(Cc2[c]cccc2)nn1 + [H] | 471
C-H: Cc1ccc(Cc2c[c]ccc2)nn1 + [H] | 471
C-H: Cc1ccc(Cc2cc[c]cc2)nn1 + [H] | 472

**Cc1ccc(Cl)nn1**

C-H: [CH2]c1ccc(Cl)nn1 + [H] | 384
C-Cl: Cc1cc[c]nn1 + [Cl] | 388
C-C: [CH3] + Clc1cc[c]nn1 | 430
C-H: Cc1[c]cc(Cl)nn1 + [H] | 465
C-H: Cc1c[c]c(Cl)nn1 + [H] | 471

**Cc1ccc(F)nn1**

C-H: [CH2]c1ccc(F)nn1 + [H] | 386
C-C: [CH3] + Fc1cc[c]nn1 | 431
C-H: Cc1[c]cc(F)nn1 + [H] | 466
C-H: Cc1c[c]c(F)nn1 + [H] | 472
C-F: Cc1cc[c]nn1 + [F] | 524

**Cc1ccc(N)nn1**

C-H: [CH2]c1ccc(N)nn1 + [H] | 380
N-H: Cc1ccc([NH])nn1 + [H] | 398
C-C: [CH3] + Nc1cc[c]nn1 | 426
C-N: Cc1cc[c]nn1 + [NH2] | 441
C-H: Cc1c[c]c(N)nn1 + [H] | 462
C-H: Cc1[c]cc(N)nn1 + [H] | 463

**Cc1ccc(S(C)(=O)=O)nn1**

C-S: Cc1ccc([S](=O)=O)nn1 + [CH3] | 310
C-S: Cc1cc[c]nn1 + C[S](=O)=O | 321
C-H: [CH2]c1ccc(S(C)(=O)=O)nn1 + [H] | 384
C-C: [CH3] + CS(=O)(=O)c1cc[c]nn1 | 431
C-H: [CH2]S(=O)(=O)c1ccc(C)nn1 + [H] | 438
C-H: Cc1[c]cc(S(C)(=O)=O)nn1 + [H] | 466
C-H: Cc1c[c]c(S(C)(=O)=O)nn1 + [H] | 476